Calculated acidities of CS(=O)(=O)C1OC1S (gas phase, 298.15 K, machine-learned potential, ±0.5 kcal/mol)

| ion formed | atom | deprotonation enthalpy (kcal/mol) |
| --- | --- | --- |
| CS(=O)(=O)C1OC1[S-] | S | 330.3 |
| [CH2-]S(=O)(=O)C1OC1S | C | 355.7 |
| CS(=O)(=O)[C-]1OC1S | C | 358.4 |